## Reaction energies, calculated (gas phase, 298.15 K, machine-learned potential, ±1.9 kJ/mol)

reaction: type, heat of reaction (kJ/mol)
- COCC(C)Br ⇌ CC=COC + Br (hydrogen bromide): reverse of the addition of hydrogen bromide to the C=C bond, 61.0
- COC(Br)C(C)Br ⇌ CC=COC + BrBr (bromine): reverse of the addition of bromine to the C=C bond, 125.5